**Calculated enthalpies of isomers of C5H10FN3O2 (isolated molecules, 298.15 K, machine-learned potential, ±0.9 kJ/mol)**

isomer	enthalpy above the lowest of these (kJ/mol)
CN1CN[C@H]([N+](=O)[O-])C[C@H]1F	2
CN1CN[C@H]([N+](=O)[O-])C[C@@H]1F	0